## Computed geometry (isolated molecules, Å, at the energy minimum)

25
C12H12O
H 1.09 0.77 -1.50
H -1.94 2.04 3.46
H 0.79 -2.14 -4.62
H 1.37 0.60 0.55
C 0.62 -1.85 -3.59
C 0.37 0.39 0.94
H 1.46 0.10 -3.82
C -0.13 0.94 3.32
H 0.00 0.73 4.37
C 0.79 -0.21 -1.82
C 0.19 -1.11 -0.93
C -0.20 -2.37 -1.39
H -0.53 3.04 3.36
H -0.79 1.63 -0.47
H 1.06 -0.68 2.72
C 0.02 -2.74 -2.70
C 1.00 -0.60 -3.14
H -0.29 -3.72 -3.04
C -1.18 2.26 1.49
C -0.59 1.49 0.58
H -0.67 -3.05 -0.68
O -0.07 -0.86 0.38
H -1.86 3.04 1.16
C 0.47 0.17 2.42
C -0.97 2.12 2.96

Structure: C1=CC(Oc2ccccc2)C=CC1